# Calculated tautomeric equilibria (isolated molecules, 298.15 K, from a machine-learned potential, ±0.5 kcal/mol)

tautomer A	tautomer B	ΔH (A to B) (kcal/mol)	ΔG (A to B) (kcal/mol)	B at equilibrium (%)
C#CCCC(=O)OP(=O)(O)O	C#CCC=C(O)OP(=O)(O)O	22.4	22.1	<1